Geometry and vibrations, calculated (isolated molecules, Å, at the energy minimum)

N#Cc1ccc(CCO[N+](=O)[O-])cc1, C9H8N2O3

Harmonic vibrations (cm^-1): 27, 33, 48, 81, 115, 147, 157, 275, 306, 342, 383, 408, 451, 480, 548, 561, 615, 656, 664, 722, 759, 775, 793, 840, 858, 860, 874, 976, 993, 1022, 1041, 1059, 1079, 1133, 1200, 1219, 1235, 1239, 1310, 1318, 1326, 1332, 1353, 1416, 1445, 1485, 1505, 1549, 1614, 1662, 1706, 2282, 3065, 3088, 3117, 3150, 3181, 3182, 3210, 3211
Zero-point energy: 428 kJ/mol
Entropy at 298.15 K (vibrations below 60 cm^-1 counted as 60): 467.6 J/(mol K)
Rotational constants (GHz): 2.819, 0.245, 0.232

22
N#Cc1ccc(CCO[N+](=O)[O-])cc1 C9H8N2O3
H -1.271 1.695 0.834
C -0.522 -2.222 1.426
C -0.985 1.391 -1.265
N 1.521 -5.060 1.652
C 0.769 -2.640 1.103
O -1.441 2.700 -1.649
H 0.361 2.053 0.265
H 2.658 -2.087 0.244
C -0.476 1.363 0.168
C 1.185 -3.979 1.406
H -1.882 0.786 -1.373
C 1.251 -0.463 0.202
H 1.941 0.224 -0.271
H -1.204 -2.911 1.903
H -0.230 1.043 -1.966
C -0.036 -0.030 0.524
C 1.659 -1.757 0.488
C -0.916 -0.924 1.134
O -0.793 4.686 -2.232
N -0.400 3.583 -1.987
H -1.915 -0.599 1.392
O 0.725 3.148 -1.997

C=C[C@@H](CF)OC/C=C/Oc1ccccc1, C13H15FO2

Harmonic vibrations (cm^-1): 10, 19, 36, 61, 71, 91, 125, 136, 205, 230, 240, 284, 315, 327, 358, 391, 420, 453, 487, 527, 543, 596, 624, 629, 657, 704, 770, 829, 838, 849, 877, 912, 956, 963, 970, 982, 999, 1000, 1006, 1018, 1021, 1044, 1055, 1082, 1099, 1131, 1132, 1167, 1175, 1182, 1190, 1268, 1276, 1285, 1297, 1311, 1327, 1331, 1353, 1362, 1393, 1418, 1423, 1447, 1492, 1500, 1511, 1530, 1640, 1648, 1696, 1724, 3009, 3054, 3060, 3109, 3126, 3154, 3157, 3167, 3186, 3186, 3194, 3205, 3210, 3215, 3258
Zero-point energy: 666 kJ/mol
Entropy at 298.15 K (vibrations below 60 cm^-1 counted as 60): 532.4 J/(mol K)
Rotational constants (GHz): 1.101, 0.194, 0.185

31
C=C[C@@H](CF)OC/C=C/Oc1ccccc1 C13H15FO2
H 0.370 0.970 -0.468
H 1.651 0.882 1.519
H -0.653 -0.282 1.938
C 1.238 -0.814 0.290
C 0.305 1.991 -4.216
H 0.937 2.835 -4.451
C -1.301 -0.196 -3.609
H -2.383 0.299 -5.384
C 0.551 -0.092 -0.593
H -0.963 2.256 -5.928
H 0.803 -2.844 3.825
O 1.197 -0.757 2.718
H -1.365 0.981 3.997
H -1.912 -1.431 3.803
C -0.854 -1.575 3.614
C -0.758 1.664 -5.048
F 0.100 1.926 2.999
H -0.801 -3.466 4.521
H 2.843 -0.417 1.639
C -0.321 0.819 3.729
C 1.781 -0.201 1.537
C -0.238 0.147 -2.781
H 0.293 0.757 4.626
C -0.249 -2.691 4.011
O -0.025 -0.662 -1.692
C -1.555 0.563 -4.742
H 1.383 -1.873 0.124
H 1.423 1.470 -2.453
C 0.578 1.232 -3.081
C -0.165 -0.444 2.907
H -1.912 -1.048 -3.350

CC(=O)OC[SiH2]O, C3H8O3Si

Harmonic vibrations (cm^-1): 12, 71, 115, 144, 203, 236, 305, 429, 476, 572, 613, 655, 715, 750, 781, 882, 894, 944, 971, 988, 1004, 1073, 1076, 1275, 1283, 1350, 1416, 1472, 1482, 1489, 1769, 2243, 2264, 3048, 3068, 3125, 3146, 3185, 3860
Zero-point energy: 295 kJ/mol
Entropy at 298.15 K (vibrations below 60 cm^-1 counted as 60): 388.9 J/(mol K)
Rotational constants (GHz): 4.379, 1.401, 1.171

15
CC(=O)OC[SiH2]O C3H8O3Si
H -0.426 -1.781 2.290
O -0.070 -1.172 -0.623
H 1.965 2.537 -1.019
O 1.551 0.458 -2.273
C -0.367 1.408 -0.218
H -0.487 2.357 0.301
C -1.118 -1.795 1.449
Si 1.416 1.185 -0.817
H -2.094 -1.485 1.813
H 2.153 0.504 0.267
C -0.620 -0.844 0.406
O -0.824 0.425 0.746
H -1.159 -2.795 1.034
H 1.132 -0.405 -2.287
H -1.052 1.402 -1.069